Bond lengths and angles of CC(C)C[C@H](O)[C@@H](O)c1ccc(F)cc1 (calculated, isolated molecules, atoms numbered as in the SMILES, hydrogens last)

bond: length (Å)
C1-C2: 1.524
C2-C3: 1.523
C2-C4: 1.528
C4-C5: 1.515
C5-O6: 1.416
C5-C7: 1.526
C7-O8: 1.428
C7-C9: 1.505
C9:C10: 1.392
C10:C11: 1.391
C11:C12: 1.382
C12-F13: 1.343
C12:C14: 1.384
C14:C15: 1.389
C15:C9: 1.395

angle: value (degrees)
C1-C2-C3: 110.5
C1-C2-C4: 111.8
C3-C2-C4: 109.6
C2-C4-C5: 114.1
C4-C5-O6: 108.0
C4-C5-C7: 112.5
O6-C5-C7: 109.4
C5-C7-O8: 104.6
C5-C7-C9: 112.6
O8-C7-C9: 111.9
C7-C9-C10: 120.6
C7-C9-C15: 120.3
C10-C9-C15: 119.0
C9-C10-C11: 121.0